## Geometry, calculated (isolated molecules, Å, at the energy minimum)

45
C19H23N3
C 0.6421 -3.6199 -0.0193
H -1.8522 1.1931 2.1372
C 0.4220 0.0592 1.2258
H 0.2633 -2.3274 -5.3898
C 0.7056 -1.5939 -2.3064
N 0.3684 -1.1979 -3.5916
N 0.8161 -3.3626 -3.5951
H 2.9453 -1.9077 0.1242
H 0.4222 -2.4848 1.7137
C -1.3923 1.7773 1.3448
H 0.9302 -4.4576 0.6172
C -3.8212 4.6393 1.5111
H 0.2485 1.9189 0.0460
C 0.9854 -2.9330 -2.2999
H 1.9514 1.0617 2.3618
H -0.7895 -1.2560 0.0356
H -1.0507 3.3799 -0.8626
H 1.4493 -4.7305 -1.5459
C 2.5837 -0.9804 2.0476
C -3.1231 3.4753 1.8121
H 2.8316 -3.0421 1.4497
C -0.2473 1.3333 0.8137
H 2.4170 0.7060 0.7136
H 0.2833 0.2829 -1.5115
C 0.9233 -2.3305 0.7487
H -0.4374 -3.6884 -0.2053
C -2.1041 3.0077 0.9780
H 2.1538 -1.2843 3.0071
C 1.8940 0.2992 1.5829
C 0.2804 -1.0600 0.1647
C -1.8125 3.7345 -0.1823
H -4.6045 4.9829 2.1720
H -4.0572 6.2587 0.1198
N 1.3996 -3.7650 -1.2611
H -3.3654 2.9184 2.7082
H -2.2714 5.4408 -1.3880
C -2.5074 4.8966 -0.4842
C -3.5141 5.3562 0.3616
C 0.4500 -2.2694 -4.3322
C 0.8260 -0.6075 -1.1946
H 1.8728 -0.3094 -1.0947
C 2.4044 -2.1201 1.0483
H 0.9215 -4.3010 -3.9326
H -0.0845 -0.3024 2.1282
H 3.6435 -0.7903 2.2237
SMILES: C(=C\[C@@H]1CCC[C@@H]2CNc3[nH]cnc3C[C@@H]21)/c1ccccc1

26
C9H13N3O
C 0.1592 -1.3496 -0.7888
O 1.7652 3.4588 -1.2667
H -1.9595 0.3602 -0.2746
H -0.3219 -1.0142 -1.7135
H 0.5671 -0.5502 1.1629
C 2.2470 2.8796 -0.1743
C -2.1011 -1.3000 1.0886
C -1.9653 -2.4069 0.0493
H 2.1485 1.2698 1.2322
N 3.4038 4.6176 -0.4899
N 3.2456 3.5367 0.3447
H 1.2113 -1.5212 -1.0211
C 0.0352 -0.2367 0.2583
H -2.5179 -2.1247 -0.8518
C -0.5023 -2.6379 -0.3116
C -1.4389 -0.0111 0.6143
H -1.6293 -1.6226 2.0214
H -1.5183 0.7649 1.3772
H -3.1519 -1.1149 1.3140
H 0.0310 -3.0094 0.5685
H 0.2133 1.4527 -1.1435
N 2.5813 4.6187 -1.4269
C 1.6781 1.6504 0.3365
C 0.6484 1.0257 -0.2444
H -0.4155 -3.4059 -1.0810
H -2.4131 -3.3296 0.4202
SMILES: C(=C\C1CCCCC1)/c1nnno1

48
C18H30
H 0.9546 -3.3552 2.4646
H -1.6946 3.9026 3.3860
H -1.7322 3.1232 -0.2502
H 2.1384 -1.9167 -3.3713
H 2.5650 -1.6605 -0.4186
H 1.5000 0.2271 -0.4340
H 0.8842 -0.1667 -4.6340
C 1.9602 -2.5036 -0.7636
C 0.4046 -0.7036 -3.8140
C 0.8220 -2.7068 1.5967
H 1.9337 1.1957 2.3631
C -2.2475 3.1585 2.8115
C -0.5784 0.2003 -3.0811
C -1.6353 3.4630 0.7796
H -2.8605 2.5682 3.4894
H 2.3314 -1.1471 1.6878
H 2.6273 -3.0982 -1.3942
H -1.7353 1.4443 1.5748
H 2.4953 -3.7903 0.8301
H -1.7865 -1.3963 -2.3253
H 0.2873 -2.8414 -2.0501
C 0.1350 2.2382 2.2498
H -0.2521 -2.6937 1.4112
H 1.2544 -1.1937 3.0573
H -1.9279 0.0852 -1.3921
C -2.9157 3.7947 1.5746
C 0.8914 1.1514 2.0611
H -1.3490 0.5626 -3.7632
C -1.2904 2.3991 1.8583
C 1.2836 -1.2918 1.9699
H -0.0628 0.9803 -0.3266
H 0.9828 -4.2248 0.0757
H -0.7323 -1.7222 -0.2280
C -0.1812 -1.0902 -0.9249
C 1.4543 -1.2426 -2.8509
C 0.8404 -1.9783 -1.6565
H 0.5950 3.1135 2.7003
H -0.1423 -1.5411 -4.2582
H -0.5958 -0.3264 1.6931
C 0.4685 0.0489 -0.1167
C 0.4453 -0.1331 1.4110
C 1.5685 -3.3717 0.4297
H -0.9214 4.2861 0.8185
C -1.2160 -0.5535 -1.9215
H -3.2196 4.8367 1.6382
H -0.0491 1.0811 -2.7048
H -3.7598 3.1987 1.2306
H 2.0627 -0.4097 -2.4829
SMILES: C(=C/[C@@H]1CCCC[C@@H]2CCCC[C@@H]2C1)/C1CCC1

48
C18H30
H -1.3502 3.8111 -4.0257
C -0.4662 -1.7567 1.7683
C -0.1677 -1.8782 0.2584
H -0.0617 1.9734 -1.0977
C 2.2299 0.5352 -1.3252
H 1.2932 -1.7323 -1.2694
C 0.9092 -0.0005 3.0936
C 1.7086 1.4235 -2.1791
C 2.2230 -0.4059 2.4331
C -0.6698 1.8229 -3.1739
H -0.2439 -2.9506 0.0368
C -1.8495 -2.3662 2.0329
H 2.6437 1.3581 1.2712
H -1.8816 3.4568 -2.3722
H 0.9308 1.0728 3.3031
H -2.6731 -2.8117 -0.5755
H 2.2405 -1.4887 2.2967
C -0.3866 -0.3281 2.3420
H -1.2622 -0.1194 -0.3915
H -2.0715 -2.3109 3.1011
H 0.6959 0.5915 0.1118
H 0.3668 4.3485 -1.6907
H -1.0240 -1.3235 -1.6372
H 3.5615 -0.0584 0.8097
H 3.0291 -0.1887 3.1377
C 0.2973 3.6041 -2.4811
H -3.0091 -0.6239 1.5203
C -2.6391 -1.7623 -0.2666
H 0.8667 -0.4980 4.0664
H -1.8314 -3.4272 1.7649
C 1.6066 0.0246 -0.0589
H -0.1818 1.5983 -4.1230
H -1.2079 -0.1934 3.0508
H -3.9123 -2.1245 1.4427
H 1.9832 -2.0872 0.2932
H 2.2809 1.6639 -3.0713
H -1.4147 1.0575 -2.9640
H 0.2648 -2.3734 2.3012
H 1.0311 3.8342 -3.2545
C 2.5652 0.2785 1.1141
H -3.4013 -1.2367 -0.8444
C 0.3931 2.1105 -2.0790
C 1.2351 -1.4690 -0.2103
H -0.5655 0.4094 1.5611
C -2.9424 -1.6749 1.2246
C -1.2565 -1.1976 -0.5766
C -1.0850 3.3071 -3.0996
H 3.1991 0.1062 -1.5685
SMILES: C(=C/[C@@H]1CCCC[C@H]2CCCC[C@H]2C1)/C1CCC1

47
C17H28O2
H -3.3028 0.5935 -3.0427
C 0.6784 -1.5036 0.2522
H 3.3333 -1.6361 -0.1285
H 1.4228 0.0555 1.5156
C -1.1921 1.4761 -0.4301
H -4.0834 1.4257 -0.6611
C 1.7366 -0.9172 1.1318
C -1.1316 0.2602 0.5246
C 4.4123 -1.0665 2.1628
H 1.6120 1.1882 -3.1125
O 4.0621 -0.1697 1.1264
H -4.8730 0.0640 -1.4198
C 3.2444 -1.3121 3.1008
C -0.5259 -0.9976 -0.0324
C -2.5134 -0.0173 1.1434
H -0.7861 0.7733 -3.8128
H -2.8475 0.9069 1.6248
H 4.7446 -2.0186 1.7259
H 0.9446 -2.4515 -0.2096
H -2.5250 -0.7014 -2.1770
H 5.2553 -0.6164 2.6832
C 3.0147 -0.6856 0.3255
C -0.4805 0.7545 -2.7632
H 2.8342 0.0432 -0.4602
C -1.6364 1.2420 -1.8867
H -1.1521 -1.5729 -0.7052
O 1.1344 1.6660 -1.2137
H -1.9128 2.2389 -2.2535
H 3.5401 -2.0192 3.8782
H 2.9833 -0.3712 3.5898
H 1.1697 -1.9369 2.9540
C 2.0487 -1.8379 2.3153
H -2.3880 -0.7551 1.9398
H -4.5254 -0.6135 0.8098
H -0.5056 0.5828 1.3604
H -1.9265 2.1532 0.0214
H -0.2351 -0.2774 -2.5106
H -0.0893 3.2751 -0.8560
C -2.8568 0.3363 -2.0792
H 0.5098 2.3889 0.5575
H -3.3814 -1.5031 -0.1606
C -3.6191 -0.5024 0.2104
H 0.5846 2.6242 -2.9505
H 2.2776 -2.8376 1.9304
C 0.7603 1.6053 -2.5783
C -3.9258 0.3937 -0.9890
C 0.1117 2.2731 -0.4505
SMILES: C(=C/[C@@H]1CCCC[C@@H]2CCOC[C@@H]21)/[C@H]1CCCOC1

37
C14H19N3S
H 4.6874 1.1995 3.5396
H 2.0892 3.1765 -1.1243
H -3.1026 0.5616 2.1985
N 2.8296 0.6751 0.9354
H 1.3198 -2.9868 -0.9082
C 2.6655 1.9424 0.5474
H -1.6064 0.5525 -1.5527
H -2.9288 -2.6238 -0.9339
C 0.2549 0.2538 -0.5326
C 0.5213 -2.2885 -0.6538
C -2.0288 -0.8900 -0.0354
H 0.5935 0.1348 0.4969
H -3.9264 -0.1077 -0.6588
H 3.2019 4.0086 0.9254
H 0.3078 1.9123 -1.9730
C -3.4324 -0.3822 0.2772
H -4.0375 -1.1496 0.7623
C 0.8133 1.5272 -1.0915
C 3.3021 2.9799 1.2503
C -0.8116 -2.9510 -1.0066
C 0.7978 -0.9449 -1.3299
H 0.5916 -2.1424 0.4266
C 1.8435 2.2470 -0.6249
H -2.1089 -1.5717 -2.0571
H 1.8761 -0.8049 -1.4054
C -2.0276 -2.0206 -1.0634
N 3.5605 0.4259 2.0224
S -1.8132 1.7306 0.5338
N 4.0338 2.7439 2.3206
H -0.7184 -3.4508 -1.9731
H -4.1419 1.5059 1.1219
H -1.5711 -1.2289 0.9010
C 4.1112 1.4492 2.6606
C -1.2685 0.3413 -0.5321
H -0.9996 -3.7397 -0.2752
C -3.2794 0.8456 1.1626
H 0.4022 -0.9303 -2.3509
SMILES: C(=C/[C@@H]1CCCC[C@@H]2CCS[C@H]21)/c1cncnn1